Computed bonds broken and formed (gas phase, 298.15 K, bond dissociation enthalpies in kcal/mol, machine-learned potential, ±0.5 kcal/mol)

CCCc1cccc(CC(=O)O)c1 + S → O=C(O)CS + CCCc1ccccc1: ΔH 7.8 kcal/mol
  broken: C-C in CCCc1cccc(CC(=O)O)c1 98.0, S-H in S 90.9
  formed: C-S in O=C(O)CS 68.7, C-H in CCCc1ccccc1 112.4

CCCc1cccc(OC)c1 + [H][H] → C + CCCc1cccc(O)c1: ΔH -23.3 kcal/mol
  broken: C-O in CCCc1cccc(OC)c1 64.6, H-H in [H][H] 104.1
  formed: C-H in C 104.7, O-H in CCCc1cccc(O)c1 87.3

CCCc1cccc(SC)c1 + O → CSc1cccc(CO)c1 + CC: ΔH 12.9 kcal/mol
  broken: C-C in CCCc1cccc(SC)c1 76.8, O-H in O 118.6
  formed: C-O in CSc1cccc(CO)c1 81.5, C-H in CC 101.0

CCc1cccc(C#N)c1 + N → CN + Cc1cccc(C#N)c1: ΔH 11.0 kcal/mol
  broken: C-C in CCc1cccc(C#N)c1 78.1, N-H in N 107.2
  formed: C-N in CN 84.2, C-H in Cc1cccc(C#N)c1 90.1